Calculated conformers (isolated molecules, atoms numbered as in the SMILES, hydrogens last, ±0.1 kcal/mol)

OCc1ncccc1C(F)(F)F

conformer: shape | ΔE (kcal/mol)
1: H13-O1-C2-C3 -15°; O1-C2-C3-N4 13°; C7-C8-C9-F10 129°; hydrogen bond O1-H···N4 1.98 Å | 0.00
2: H13-O1-C2-C3 74°; O1-C2-C3-N4 90°; C7-C8-C9-F10 -127° | 3.12
3: H13-O1-C2-C3 -162°; O1-C2-C3-N4 -123°; C7-C8-C9-F10 -145° | 4.65

Oc1cccnc1C(F)(F)F

1: H12-O1-C2-C3 180°; N6-C7-C8-F9 -179° | 0.00
2: H12-O1-C2-C3 0°; N6-C7-C8-F9 0° | 2.41

Oc1ncccc1-c1ccccc1

1: H14-O1-C2-N3 -1°; C6-C7-C8-C9 -137° | 0.00
2: H14-O1-C2-N3 -176°; C6-C7-C8-C9 52° | 3.29

Oc1ncccc1Br

1: H9-O1-C2-N3 0° | 0.00
2: H9-O1-C2-N3 180° | 1.90

Oc1ncccc1C(F)(F)F

1: H12-O1-C2-N3 0°; C6-C7-C8-F9 0° | 0.00
2: H12-O1-C2-N3 -180°; C6-C7-C8-F9 179° | 4.83

Sc1cccnc1S

1: H9-S1-C2-C3 -140°; N6-C7-S8-H13 4° | 0.00
2: H9-S1-C2-C3 125°; N6-C7-S8-H13 168° | 1.42